**Proton affinities, calculated (isolated molecules, 298.15 K, from a machine-learned potential, ±0.6 kcal/mol)**

O=[N+]([O-])c1ccncc1Cc1ccccc1:

| ion formed | atom | proton affinity (kcal/mol) |
| --- | --- | --- |
| O=[N+]([O-])c1cc[nH+]cc1Cc1ccccc1 | N | 216.1 |

O=CCC(=O)NCS:

| ion formed | atom | proton affinity (kcal/mol) |
| --- | --- | --- |
| O=CCC(=[OH+])NCS | O | 210.2 |

NC1CCN(c2ccccc2)C(=O)C1:

| ion formed | atom | proton affinity (kcal/mol) |
| --- | --- | --- |
| NC1CCN(c2ccccc2)C(=[OH+])C1 | O | 225.9 |
| [NH3+]C1CCN(c2ccccc2)C(=O)C1 | N | 217.4 |